Computed geometry of CC(=O)C[C@@H](C#N)CC(N)=O, C7H10N2O2 (isolated molecules, Å, at the energy minimum)

Rotational constants (GHz): 1.494, 0.863, 0.661

21
CC(=O)C[C@@H](C#N)CC(N)=O C7H10N2O2
H 3.409 0.378 0.693
N 2.855 0.247 -0.134
C -1.982 -1.053 1.867
H -0.982 0.459 -1.924
O -2.117 -1.339 -0.498
H 1.371 -0.363 -2.152
C -0.994 0.633 0.211
H 2.986 0.880 -0.902
H -2.359 -0.203 2.437
N 0.931 2.931 -1.531
H -0.308 0.814 1.037
H -1.020 -1.337 2.296
O 1.421 -1.083 1.000
H -2.676 -1.886 1.922
C -0.257 0.628 -1.129
C 1.718 -0.482 -0.019
C -1.744 -0.668 0.439
C 0.808 -0.485 -1.228
H 0.294 -1.442 -1.250
C 0.376 1.931 -1.361
H -1.731 1.440 0.223